Reaction enthalpies from bond strengths (computed, isolated molecules, 298.15 K, bond dissociation enthalpies in kcal/mol, ±0.5 kcal/mol):

N#CC1CC1CO + F → OCC1CC1F + C#N: ΔH 21.3 kcal/mol
  broken: C-C in N#CC1CC1CO 130.4, F-H in F 136.3
  formed: C-F in OCC1CC1F 119.1, C-H in C#N 126.3